## Heats of reaction, computed (isolated molecules, 298.15 K, from a machine-learned potential, ±0.8 kcal/mol)

reaction: ΔH (kcal/mol)
CN(C)C=CC(O)c1cccs1 + nitric acid, O[N+](=O)[O-] -> CN(C)C=CC(O)c1sccc1[N+](=O)[O-] + water, O: -30.7
CN(C)C=CC(O)c1cccs1 + hydrogen chloride, Cl -> CN(C)CC(Cl)C(O)c1cccs1: -13.6
CC(C)C1CC(S)C(=O)O1 + methane, C -> CC1CC(S)C(=O)O1 + propane, CCC: 4.6
CC(C)C1CC(S)C(=O)O1 + chlorine, ClCl -> CC(CCl)C1CC(S)C(=O)O1 + hydrogen chloride, Cl: -27.7
CC(=O)OC1CC(N(C)C)C(=O)O1 + chlorine, ClCl -> CC(=O)OC1OC(=O)C(N(C)C)C1Cl + hydrogen chloride, Cl: -26.2
CC(=O)OC1CC(N(C)C)C(=O)O1 + chlorine, ClCl -> CC(=O)OC1CC(Cl)(N(C)C)C(=O)O1 + hydrogen chloride, Cl: -31.5
OC(O)(Cc1cccs1)c1ccncc1 + chlorine, ClCl -> OC(O)(Cc1cccs1)c1ccnc(Cl)c1 + hydrogen chloride, Cl: -31.2
OC(O)(Cc1cccs1)c1ccncc1 + methane, C -> CC(O)(O)c1ccncc1 + 2-methylthiophene, Cc1cccs1: 3.5
CC(C)(C)c1ccccc1S + nitric acid, O[N+](=O)[O-] -> CC(C)(C)c1cc([N+](=O)[O-])ccc1S + water, O: -31.5
CC(C)(C)c1ccccc1S + chlorine, ClCl -> CC(C)(C)c1ccc(Cl)cc1S + hydrogen chloride, Cl: -29.4
NCc1cccc2ccc(N)cc12 + chlorine, ClCl -> Nc1ccc2cccc(C(N)Cl)c2c1 + hydrogen chloride, Cl: -33.5
NCc1cccc2ccc(N)cc12 + nitric acid, O[N+](=O)[O-] -> NCc1c([N+](=O)[O-])ccc2ccc(N)cc12 + water, O: -29.0